Calculated vibrations (isolated molecules, harmonic)

C=CCSSCCN, C5H11NS2:

Harmonic vibrations (cm^-1): 46, 70, 79, 95, 118, 200, 241, 270, 278, 318, 395, 409, 524, 594, 728, 748, 756, 847, 875, 938, 953, 960, 1014, 1056, 1095, 1103, 1103, 1235, 1247, 1251, 1304, 1322, 1382, 1392, 1443, 1460, 1472, 1505, 1664, 1686, 3038, 3048, 3059, 3098, 3115, 3118, 3145, 3160, 3240, 3502, 3589
Zero-point energy: 99.1 kcal/mol
Entropy at 298.15 K (vibrations below 60 cm^-1 counted as 60): 433.3 J/(mol K)
Rotational constants (GHz): 1.864, 0.849, 0.727

C=CCSSCNC(C)=O, C6H11NOS2:

Harmonic vibrations (cm^-1): 30, 38, 55, 62, 80, 97, 111, 184, 228, 300, 325, 369, 408, 465, 519, 529, 594, 595, 657, 689, 748, 828, 875, 943, 960, 988, 1015, 1017, 1059, 1095, 1136, 1236, 1249, 1250, 1279, 1322, 1322, 1404, 1443, 1453, 1472, 1477, 1496, 1539, 1686, 1765, 3049, 3054, 3094, 3118, 3130, 3145, 3159, 3165, 3167, 3240, 3626
Zero-point energy: 104.8 kcal/mol
Entropy at 298.15 K (vibrations below 60 cm^-1 counted as 60): 480.9 J/(mol K)
Rotational constants (GHz): 1.835, 0.490, 0.465

C=CCSSCOc1ccccc1, C10H12OS2:

Harmonic vibrations (cm^-1): 34, 54, 58, 89, 100, 115, 164, 215, 242, 296, 324, 366, 410, 418, 486, 519, 528, 573, 593, 623, 700, 703, 740, 765, 792, 832, 882, 901, 948, 957, 959, 978, 998, 1012, 1015, 1044, 1071, 1097, 1106, 1171, 1196, 1230, 1244, 1247, 1280, 1322, 1325, 1354, 1361, 1445, 1475, 1477, 1493, 1533, 1639, 1650, 1686, 3038, 3048, 3124, 3142, 3149, 3163, 3185, 3192, 3203, 3212, 3224, 3238
Zero-point energy: 124.0 kcal/mol
Entropy at 298.15 K (vibrations below 60 cm^-1 counted as 60): 485.0 J/(mol K)
Rotational constants (GHz): 0.996, 0.463, 0.395

C=CCSSC[S@](C)=O, C5H10OS3:

Harmonic vibrations (cm^-1): 41, 60, 88, 93, 134, 157, 208, 217, 248, 291, 324, 352, 368, 416, 526, 598, 656, 695, 739, 752, 824, 887, 950, 957, 964, 970, 1017, 1093, 1104, 1140, 1193, 1234, 1272, 1327, 1333, 1393, 1441, 1454, 1474, 1477, 1684, 3039, 3043, 3046, 3122, 3135, 3143, 3149, 3158, 3163, 3241
Zero-point energy: 90.6 kcal/mol
Entropy at 298.15 K (vibrations below 60 cm^-1 counted as 60): 456.5 J/(mol K)
Rotational constants (GHz): 1.465, 0.703, 0.571